## Calculated conformers (gas phase, atoms numbered as in the SMILES, hydrogens last, ±0.004 eV)

### CN[C@@H]1C[C@@H](S)Cc2c(F)n[nH]c2[C@H]1S

conformer  shape                                                       relative energy (eV)
1          C1-N2-C3-C4 -57°; C4-C5-S6-H24 -179°; C13-C14-S15-H29 48°   0.000
2          C1-N2-C3-C4 -57°; C4-C5-S6-H24 -55°; C13-C14-S15-H29 -178°  0.034
3          C1-N2-C3-C4 -77°; C4-C5-S6-H24 -67°; C13-C14-S15-H29 79°    0.073
4          C1-N2-C3-C4 -162°; C4-C5-S6-H24 -56°; C13-C14-S15-H29 49°   0.079
5          C1-N2-C3-C4 -61°; C4-C5-S6-H24 63°; C13-C14-S15-H29 -152°   0.096

### CN[C@@H]1C[C@H](S)Cc2c(F)n[nH]c2[C@@H]1S

conformer  shape                                                        relative energy (eV)
1          C1-N2-C3-C4 -68°; C4-C5-S6-H24 -97°; C13-C14-S15-H29 -85°    0.000
2          C1-N2-C3-C4 -164°; C4-C5-S6-H24 -62°; C13-C14-S15-H29 -167°  0.027
3          C1-N2-C3-C4 -80°; C4-C5-S6-H24 -177°; C13-C14-S15-H29 165°   0.068
4          C1-N2-C3-C4 -65°; C4-C5-S6-H24 175°; C13-C14-S15-H29 90°     0.069
5          C1-N2-C3-C4 -178°; C4-C5-S6-H24 55°; C13-C14-S15-H29 166°    0.105

### CN[C@@H]1C[C@@H](SC[C@@H]2CCCOC2)SCN1/C=C/P(C)C

conformer  shape                                                                                                               relative energy (eV)
1          C1-N2-C3-C4 -165°; C4-C5-S6-C7 -170°; C5-S6-C7-C8 77°; S6-C7-C8-C9 -172°; C15-N16-C17-C18 13°; C7 on C8 equatorial  0.000
2          C1-N2-C3-C4 -93°; C4-C5-S6-C7 -171°; C5-S6-C7-C8 -175°; S6-C7-C8-C9 -173°; C15-N16-C17-C18 5°; C7 on C8 equatorial  0.240
3          C1-N2-C3-C4 -167°; C4-C5-S6-C7 102°; C5-S6-C7-C8 159°; S6-C7-C8-C9 -175°; C15-N16-C17-C18 11°; C7 on C8 equatorial  0.277
4          C1-N2-C3-C4 70°; C4-C5-S6-C7 -171°; C5-S6-C7-C8 -156°; S6-C7-C8-C9 68°; C15-N16-C17-C18 -6°; C7 on C8 equatorial    0.326
5          C1-N2-C3-C4 -70°; C4-C5-S6-C7 -100°; C5-S6-C7-C8 60°; S6-C7-C8-C9 -176°; C15-N16-C17-C18 -13°; C7 on C8 equatorial  0.346

### CN[C@@H]1C[C@@H](SC[C@@H]2CCCOC2)SCN1/C=C\P(C)C

conformer  shape                                                                                                          relative energy (eV)
1          C1-N2-C3-C4 -69°; C4-C5-S6-C7 -51°; C5-S6-C7-C8 -159°; S6-C7-C8-C9 -161°; C15-N16-C17-C18 14°; C7 on C8 axial  0.000
2          C1-N2-C3-C4 -179°; C4-C5-S6-C7 -169°; C5-S6-C7-C8 -165°; S6-C7-C8-C9 71°; C15-N16-C17-C18 47°; C7 on C8 axial  0.073
3          C1-N2-C3-C4 -167°; C4-C5-S6-C7 -101°; C5-S6-C7-C8 -89°; S6-C7-C8-C9 -169°; C15-N16-C17-C18 156°                0.241
4          C1-N2-C3-C4 -168°; C4-C5-S6-C7 -108°; C5-S6-C7-C8 68°; S6-C7-C8-C9 -180°; C15-N16-C17-C18 42°                  0.276
5          C1-N2-C3-C4 -65°; C4-C5-S6-C7 -122°; C5-S6-C7-C8 -82°; S6-C7-C8-C9 -164°; C15-N16-C17-C18 -171°                0.278

### CN[C@@H]1C[C@@H](SC[C@H]2CCCOC2)SCN1/C=C\P(C)C

conformer  shape                                                                                                             relative energy (eV)
1          C1-N2-C3-C4 -180°; C4-C5-S6-C7 -47°; C5-S6-C7-C8 -60°; S6-C7-C8-C9 175°; C15-N16-C17-C18 9°; C7 on C8 equatorial  0.000
2          C1-N2-C3-C4 -177°; C4-C5-S6-C7 179°; C5-S6-C7-C8 55°; S6-C7-C8-C9 53°; C15-N16-C17-C18 73°; C7 on C8 axial        0.243
3          C1-N2-C3-C4 -179°; C4-C5-S6-C7 178°; C5-S6-C7-C8 60°; S6-C7-C8-C9 63°; C15-N16-C17-C18 50°                        0.276
4          C1-N2-C3-C4 -62°; C4-C5-S6-C7 56°; C5-S6-C7-C8 71°; S6-C7-C8-C9 51°; C15-N16-C17-C18 -176°; C7 on C8 axial        0.289
5          C1-N2-C3-C4 -168°; C4-C5-S6-C7 -70°; C5-S6-C7-C8 -100°; S6-C7-C8-C9 66°; C15-N16-C17-C18 39°                      0.395

### CN[C@H]1C[C@H]([N+](=O)[O-])C1

conformer  shape                                relative energy (eV)
1          C1-N2-C3-C4 81°; C4-C5-N6-O7 -50°    0.000
2          C1-N2-C3-C4 -176°; C4-C5-N6-O7 -58°  0.031
3          C1-N2-C3-C4 -177°; C4-C5-N6-O7 131°  0.033
4          C1-N2-C3-C4 -171°; C4-C5-N6-O7 127°  0.072
5          C1-N2-C3-C4 -58°; C4-C5-N6-O7 128°   0.112